## Geometry and vibrations (calculated, gas phase, Å, at the energy minimum)

### CC(=O)NC[C@](C)(NC#C[C@@]1(C#N)CN1)C(=O)O, C11H14N4O3

Vibrational wavenumbers, cm⁻¹: 9, 18, 34, 47, 58, 59, 73, 85, 142, 169, 187, 207, 222, 224, 243, 273, 300, 332, 363, 380, 396, 418, 462, 475, 492, 506, 563, 565, 589, 593, 630, 645, 671, 731, 783, 788, 825, 840, 866, 906, 934, 954, 960, 989, 1013, 1034, 1065, 1076, 1126, 1134, 1166, 1188, 1202, 1221, 1251, 1272, 1300, 1334, 1338, 1387, 1402, 1410, 1412, 1425, 1468, 1480, 1495, 1497, 1505, 1506, 1550, 1570, 1715, 1827, 2299, 2323, 3052, 3062, 3074, 3134, 3141, 3142, 3146, 3150, 3156, 3244, 3333, 3516, 3590, 3652
Zero-point energy: 157.8 kcal/mol
Entropy at 298.15 K (vibrations below 60 cm^-1 counted as 60): 598.0 J/(mol K)
Rotational constants (GHz): 0.713, 0.205, 0.179

32
C11H14N4O3
C -3.615 -1.832 2.251
C -2.618 -1.260 1.281
O -1.755 -1.959 0.755
N -2.733 0.059 1.012
C -1.893 0.750 0.053
C -0.487 1.096 0.568
C 0.116 2.203 -0.288
N 0.378 -0.106 0.595
C 1.336 -0.246 -0.347
C 2.224 -0.380 -1.155
C 3.293 -0.514 -2.108
C 4.538 0.147 -1.761
N 5.535 0.655 -1.469
C 3.365 -1.751 -2.942
N 2.987 -0.486 -3.560
C -0.632 1.640 1.998
O -1.483 2.440 2.284
O 0.249 1.178 2.881
H -4.229 -2.557 1.720
H -3.076 -2.361 3.032
H -4.257 -1.077 2.696
H -3.352 0.616 1.573
H -1.791 0.132 -0.838
H -2.402 1.673 -0.212
H -0.475 3.106 -0.161
H 0.113 1.913 -1.338
H 1.144 2.408 0.006
H -0.187 -0.954 0.691
H 4.341 -2.117 -3.222
H 2.603 -2.492 -2.752
H 1.978 -0.437 -3.649
H 0.781 0.513 2.407

### CC(=O)NC[C@H](C)[C@H]1CCC[C@H](Sc2cccnn2)C1, C15H23N3OS

Vibrational wavenumbers, cm⁻¹: 20, 25, 44, 52, 64, 67, 90, 96, 124, 133, 170, 177, 205, 218, 253, 266, 281, 313, 354, 362, 370, 408, 430, 442, 465, 481, 484, 495, 517, 586, 606, 625, 634, 672, 712, 751, 754, 796, 810, 829, 856, 870, 886, 909, 933, 948, 968, 980, 991, 997, 1007, 1010, 1048, 1053, 1059, 1059, 1080, 1097, 1113, 1117, 1126, 1156, 1168, 1171, 1174, 1188, 1209, 1224, 1244, 1271, 1294, 1297, 1304, 1310, 1327, 1346, 1350, 1374, 1380, 1386, 1393, 1397, 1401, 1404, 1413, 1425, 1446, 1477, 1486, 1487, 1488, 1496, 1497, 1499, 1508, 1511, 1577, 1578, 1623, 1745, 2996, 2998, 3002, 3022, 3028, 3033, 3042, 3049, 3063, 3077, 3078, 3083, 3091, 3115, 3117, 3124, 3125, 3155, 3163, 3192, 3200, 3215, 3605
Zero-point energy: 231.4 kcal/mol
Entropy at 298.15 K (vibrations below 60 cm^-1 counted as 60): 616.5 J/(mol K)
Rotational constants (GHz): 0.353, 0.302, 0.187

43
C15H23N3OS
C 0.742 2.390 -2.572
C -0.589 1.674 -2.517
O -1.612 2.175 -2.955
N -0.555 0.459 -1.915
C -1.721 -0.394 -1.790
C -2.407 -0.322 -0.418
C -3.206 0.973 -0.302
C -1.415 -0.469 0.745
C -2.117 -0.701 2.085
C -1.126 -0.806 3.244
C -0.054 -1.865 2.992
C 0.639 -1.659 1.643
S 1.650 -0.147 1.847
C 2.610 -0.014 0.391
C 3.640 0.948 0.402
C 4.394 1.070 -0.733
C 4.081 0.226 -1.808
N 3.100 -0.659 -1.775
N 2.351 -0.779 -0.665
C -0.404 -1.592 0.532
H 0.804 2.938 -3.508
H 0.783 3.109 -1.755
H 1.587 1.709 -2.484
H 0.341 0.091 -1.642
H -2.427 -0.085 -2.560
H -1.413 -1.416 -2.007
H -3.103 -1.170 -0.382
H -2.540 1.835 -0.357
H -3.759 1.026 0.634
H -3.917 1.062 -1.121
H -0.859 0.473 0.810
H -2.695 -1.630 2.016
H -2.826 0.099 2.294
H -0.651 0.166 3.396
H -1.656 -1.041 4.168
H 0.675 -1.878 3.803
H -0.521 -2.853 2.959
H 1.345 -2.464 1.445
H 3.814 1.551 1.283
H 5.203 1.781 -0.806
H 4.634 0.264 -2.735
H 0.111 -1.523 -0.420
H -0.932 -2.554 0.539

### CC(=O)NC[C@H](C)[C@H]1CS[C@@H](Br)CN(C=O)[C@H]1[N+](=O)[O-], C11H18BrN3O4S

Vibrational wavenumbers, cm⁻¹: 20, 39, 48, 52, 65, 70, 84, 107, 121, 139, 149, 158, 192, 202, 230, 236, 257, 265, 272, 296, 311, 326, 381, 393, 410, 438, 462, 497, 508, 520, 536, 563, 618, 627, 649, 654, 692, 742, 772, 804, 828, 856, 893, 923, 947, 963, 971, 984, 1010, 1020, 1024, 1035, 1059, 1089, 1127, 1146, 1158, 1173, 1183, 1213, 1232, 1243, 1259, 1275, 1287, 1313, 1322, 1330, 1342, 1370, 1383, 1389, 1401, 1404, 1407, 1421, 1430, 1438, 1458, 1470, 1477, 1481, 1495, 1497, 1502, 1515, 1566, 1621, 1740, 1766, 3017, 3036, 3041, 3053, 3056, 3062, 3069, 3075, 3093, 3113, 3113, 3116, 3130, 3137, 3142, 3145, 3184, 3642
Zero-point energy: 190.9 kcal/mol
Entropy at 298.15 K (vibrations below 60 cm^-1 counted as 60): 638.3 J/(mol K)
Rotational constants (GHz): 0.380, 0.157, 0.142

38
C11H18BrN3O4S
C -4.233 -1.340 -2.352
C -3.282 -0.191 -2.116
O -3.625 0.969 -2.279
N -2.039 -0.541 -1.702
C -0.970 0.410 -1.485
C -0.732 0.621 0.015
C -1.848 1.508 0.570
C 0.647 1.203 0.373
C 0.703 1.348 1.913
S 2.309 1.464 2.743
C 2.817 -0.257 2.861
Br 1.523 -1.367 3.829
C 3.158 -0.943 1.541
N 2.093 -0.858 0.565
C 1.397 -1.977 0.200
O 0.513 -2.009 -0.625
C 1.899 0.427 -0.042
N 2.170 0.391 -1.543
O 2.705 -0.595 -2.009
O 1.903 1.416 -2.148
H -5.089 -1.221 -1.692
H -4.593 -1.283 -3.376
H -3.779 -2.314 -2.182
H -1.805 -1.514 -1.605
H -0.095 0.020 -1.988
H -1.258 1.347 -1.960
H -0.801 -0.361 0.489
H -1.893 1.496 1.658
H -2.810 1.173 0.190
H -1.714 2.540 0.240
H 0.748 2.190 -0.082
H 0.179 0.516 2.383
H 0.193 2.261 2.213
H 3.698 -0.242 3.499
H 4.056 -0.471 1.136
H 3.382 -1.992 1.729
H 1.737 -2.866 0.746
H 2.734 1.043 0.293

### CC(=O)NC[C@H](C)[C@H]1SCC1(F)F, C8H13F2NOS

Vibrational wavenumbers, cm⁻¹: 28, 54, 61, 69, 92, 104, 145, 203, 225, 238, 280, 305, 353, 371, 391, 424, 453, 456, 519, 567, 613, 634, 639, 732, 773, 816, 879, 886, 913, 971, 976, 1011, 1018, 1060, 1092, 1118, 1129, 1148, 1169, 1186, 1212, 1243, 1267, 1287, 1297, 1328, 1347, 1398, 1409, 1412, 1419, 1478, 1478, 1490, 1495, 1505, 1511, 1561, 1747, 3034, 3045, 3050, 3058, 3078, 3097, 3109, 3115, 3120, 3140, 3156, 3170, 3655
Zero-point energy: 131.3 kcal/mol
Entropy at 298.15 K (vibrations below 60 cm^-1 counted as 60): 501.0 J/(mol K)
Rotational constants (GHz): 1.027, 0.567, 0.438

26
C8H13F2NOS
C 1.268 1.154 -2.916
C 0.514 1.518 -1.664
O 0.853 2.447 -0.952
N -0.579 0.750 -1.394
C -1.375 0.950 -0.206
C -1.246 -0.161 0.839
C -2.024 0.251 2.083
C 0.207 -0.432 1.194
S 0.464 -1.629 2.579
C 1.685 -2.219 1.349
C 1.058 -1.333 0.286
F 0.295 -2.064 -0.572
F 1.965 -0.679 -0.478
H 2.321 1.062 -2.665
H 0.923 0.228 -3.369
H 1.160 1.966 -3.633
H -0.746 -0.058 -1.966
H -2.427 1.054 -0.478
H -1.043 1.895 0.221
H -1.674 -1.086 0.445
H -1.585 1.143 2.533
H -3.059 0.478 1.828
H -2.030 -0.544 2.827
H 0.745 0.496 1.391
H 2.697 -1.908 1.588
H 1.634 -3.280 1.131

### CC(=O)NC[C@H](C)[C@@H]1SCC1(F)F, C8H13F2NOS

Vibrational wavenumbers, cm⁻¹: 36, 61, 69, 83, 99, 102, 137, 207, 208, 232, 283, 305, 343, 378, 398, 411, 429, 450, 519, 573, 611, 626, 652, 722, 782, 805, 874, 880, 918, 973, 975, 1009, 1019, 1060, 1083, 1104, 1135, 1144, 1166, 1183, 1225, 1250, 1266, 1290, 1297, 1328, 1349, 1398, 1410, 1416, 1421, 1477, 1478, 1481, 1496, 1506, 1513, 1555, 1748, 3038, 3048, 3052, 3053, 3075, 3095, 3107, 3114, 3130, 3140, 3164, 3170, 3656
Zero-point energy: 131.2 kcal/mol
Entropy at 298.15 K (vibrations below 60 cm^-1 counted as 60): 500.0 J/(mol K)
Rotational constants (GHz): 1.126, 0.501, 0.412

26
C8H13F2NOS
C -3.387 0.672 1.030
C -1.995 1.183 0.762
O -1.758 2.019 -0.093
N -1.011 0.619 1.519
C 0.377 0.991 1.358
C 1.219 0.009 0.540
C 2.590 0.638 0.297
C 0.548 -0.322 -0.777
S -0.917 -1.449 -0.752
C 0.028 -2.071 -2.196
C 1.248 -1.309 -1.711
F 2.088 -2.134 -1.032
F 1.992 -0.733 -2.688
H -3.509 0.299 2.045
H -4.094 1.475 0.844
H -3.593 -0.138 0.332
H -1.265 -0.077 2.197
H 0.376 1.961 0.861
H 0.831 1.114 2.342
H 1.340 -0.922 1.099
H 3.261 -0.050 -0.211
H 2.492 1.536 -0.313
H 3.048 0.924 1.244
H 0.288 0.585 -1.325
H 0.157 -3.147 -2.241
H -0.353 -1.672 -3.131